Enthalpies of homolysis (computed, gas phase, 298.15 K, from a machine-learned potential, ±0.5 kcal/mol)

**CN(C)CC(N)CCl**

bond	radicals formed	enthalpy of homolysis (kcal/mol)
C-C	[CH2]N(C)C + N[CH]CCl	73.0
C-N	[CH3] + C[N]CC(N)CCl	78.2
C-N	C[N]C + [CH2]C(N)CCl	80.3
C-C	CN(C)C[CH]N + [CH2]Cl	81.3
C-Cl	[CH2]C(N)CN(C)C + [Cl]	85.8
C-N	CN(C)C[CH]CCl + [NH2]	86.1
C-H	CN(C)C[C](N)CCl + [H]	86.6
C-H	[CH2]N(C)CC(N)CCl + [H]	93.0
C-H	CN(C)[CH]C(N)CCl + [H]	93.5
C-H	CN(C)CC(N)[CH]Cl + [H]	98.2
N-H	CN(C)CC([NH])CCl + [H]	101.3

**O=C1CCCC1C(F)F**

bond	radicals formed	enthalpy of homolysis (kcal/mol)
C-C	O=C1[CH]CCC1 + F[CH]F	86.5
C-H	O=C1[CH]CCC1C(F)F + [H]	91.5
C-H	O=C1CCC[C]1C(F)F + [H]	92.0
C-H	O=C1C[CH]CC1C(F)F + [H]	98.8
C-H	O=C1CC[CH]C1C(F)F + [H]	99.2
C-H	O=C1CCCC1[C](F)F + [H]	102.5
C-F	O=C1CCCC1[CH]F + [F]	121.1

**CCOC1CCNCC1**

bond	radicals formed	enthalpy of homolysis (kcal/mol)
C-O	[CH2]C + [O]C1CCNCC1	85.7
C-C	[CH3] + [CH2]OC1CCNCC1	86.7
C-O	CC[O] + [CH]1CCNCC1	86.7
C-H	CCOC1C[CH]NCC1 + [H]	91.9
C-H	C[CH]OC1CCNCC1 + [H]	94.1
C-H	CCO[C]1CCNCC1 + [H]	95.0
N-H	CCOC1CC[N]CC1 + [H]	95.1
C-H	CCOC1[CH]CNCC1 + [H]	100.7
C-H	[CH2]COC1CCNCC1 + [H]	102.5

**c1cc2c(cn1)NC2**

bond	radicals formed	enthalpy of homolysis (kcal/mol)
N-H	c1cc2c(cn1)[N]C2 + [H]	88.9
C-H	[CH]1Nc2cnccc21 + [H]	92.7
C-H	[c]1cc2c(cn1)NC2 + [H]	106.6
C-H	[c]1nccc2c1NC2 + [H]	107.3
C-H	[c]1cncc2c1CN2 + [H]	112.9

**CC(=O)CC[N+](=O)[O-]**

bond	radicals formed	enthalpy of homolysis (kcal/mol)
C-N	[CH2]CC(C)=O + O=[N+][O-]	62.3
C-C	C[C]=O + [CH2]C[N+](=O)[O-]	85.5
C-C	[CH2]C(C)=O + [CH2][N+](=O)[O-]	85.8
C-C	[CH3] + O=[C]CC[N+](=O)[O-]	87.2
C-H	CC(=O)[CH]C[N+](=O)[O-] + [H]	95.3
C-H	[CH2]C(=O)CC[N+](=O)[O-] + [H]	97.5
C-H	CC(=O)C[CH][N+](=O)[O-] + [H]	98.4

**CC(C)CC(=O)O**

bond	radicals formed	enthalpy of homolysis (kcal/mol)
C-C	C[CH]C + [CH2]C(=O)O	84.7
C-C	[CH3] + C[CH]CC(=O)O	88.7
C-C	[CH2]C(C)C + O=[C]O	93.4
C-H	CC(C)[CH]C(=O)O + [H]	94.4
C-H	C[C](C)CC(=O)O + [H]	97.1
C-H	[CH2]C(C)CC(=O)O + [H]	102.0
C-O	CC(C)C[C]=O + [OH]	109.4
O-H	CC(C)CC([O])=O + [H]	109.4

**O=C1CC(O)CN1Br**

bond	radicals formed	enthalpy of homolysis (kcal/mol)
Br-N	O=C1CC(O)C[N]1 + [Br]	54.5
C-O	O=C1C[CH]CN1Br + [OH]	94.1
C-H	O=C1CC(O)[CH]N1Br + [H]	94.3
C-H	O=C1C[C](O)CN1Br + [H]	95.6
C-H	O=C1[CH]C(O)CN1Br + [H]	96.8
O-H	[O]C1CC(=O)N(Br)C1 + [H]	106.8

**CC(C)N=CC=CC=O**

bond	radicals formed	enthalpy of homolysis (kcal/mol)
C-C	[CH3] + C[CH]N=CC=CC=O	67.9
C-H	C[C](C)N=CC=CC=O + [H]	76.3
C-N	C[CH]C + [N]=CC=CC=O	78.5
C-H	CC(C)N=CC=C[C]=O + [H]	90.9
C-C	[CH]=CC=NC(C)C + [CH]=O	97.8
C-H	CC(C)N=[C]C=CC=O + [H]	98.6
C-H	[CH2]C(C)N=CC=CC=O + [H]	102.9
C-C	[CH]=NC(C)C + [CH]=CC=O	105.5
C-H	CC(C)N=C[C]=CC=O + [H]	107.1
C-H	CC(C)N=CC=[C]C=O + [H]	113.3